Conformers, computed (gas phase, atoms numbered as in the SMILES, hydrogens last, machine-learned potential, ±0.4 kJ/mol):

**CC(=O)O/N=C\C1CC1**

conformer	shape	relative energy (kJ/mol)
1	C1-C2-O4-N5 0°; C2-O4-N5-C6 178°; N5-C6-C7-C8 146°	0.00
2	C1-C2-O4-N5 178°; C2-O4-N5-C6 179°; N5-C6-C7-C8 146°	3.78
3	C1-C2-O4-N5 0°; C2-O4-N5-C6 180°; N5-C6-C7-C8 -36°	7.31
4	C1-C2-O4-N5 -180°; C2-O4-N5-C6 180°; N5-C6-C7-C8 -36°	12.59

**C#CCC(C)(C)[N@]1C[C@H]1C(N)=O**

conformer	shape	relative energy (kJ/mol)
1	C2-C3-C4-C5 66°; C3-C4-N7-C8 168°; C8-C9-C10-N11 55°; C9-C10-N11-H25 18°	0.00
2	C2-C3-C4-C5 -61°; C3-C4-N7-C8 -96°; C8-C9-C10-N11 57°; C9-C10-N11-H25 176°	1.44
3	C2-C3-C4-C5 62°; C3-C4-N7-C8 159°; C8-C9-C10-N11 58°; C9-C10-N11-H25 13°	2.00
4	C2-C3-C4-C5 -65°; C3-C4-N7-C8 28°; C8-C9-C10-N11 59°; C9-C10-N11-H25 177°	6.41

**C#CCC(C)(C)[N@]1C[C@@H]1C(N)=O**

conformer	shape	relative energy (kJ/mol)
1	C2-C3-C4-C5 -70°; C3-C4-N7-C8 125°; C8-C9-C10-N11 173°; C9-C10-N11-H25 21°	0.00
2	C2-C3-C4-C5 -176°; C3-C4-N7-C8 180°; C8-C9-C10-N11 -171°; C9-C10-N11-H25 173°	2.72
3	C2-C3-C4-C5 62°; C3-C4-N7-C8 158°; C8-C9-C10-N11 39°; C9-C10-N11-H25 3°	6.26
4	C2-C3-C4-C5 -59°; C3-C4-N7-C8 -89°; C8-C9-C10-N11 38°; C9-C10-N11-H25 173°	6.30
5	C2-C3-C4-C5 -62°; C3-C4-N7-C8 -87°; C8-C9-C10-N11 38°; C9-C10-N11-H25 4°	7.77